Reaction enthalpies from bond strengths, computed (isolated molecules, 298.15 K, bond dissociation enthalpies in kJ/mol, ±2 kJ/mol)

COC(=O)CC[N+](C)(C)[O-] + OO (hydrogen peroxide) → COO (methyl hydroperoxide) + C[N+](C)([O-])CCC(=O)O: ΔH -33.3 kJ/mol
  broken: O-C in COC(=O)CC[N+](C)(C)[O-] 423.6, O-O in OO (hydrogen peroxide) 209.5
  formed: O-O in COO (methyl hydroperoxide) 184.3, C-O in C[N+](C)([O-])CCC(=O)O 482.1

c1ccc(-n2ccnn2)cc1 + Cl (hydrogen chloride) → Clc1cnnn1-c1ccccc1 + [H][H] (hydrogen): ΔH 84.9 kJ/mol
  broken: C-H in c1ccc(-n2ccnn2)cc1 503.3, Cl-H in Cl (hydrogen chloride) 431.1
  formed: C-Cl in Clc1cnnn1-c1ccccc1 414.1, H-H in [H][H] (hydrogen) 435.4

NC1CCC(=O)C(C(=O)O)C1 + CCl (chloromethane) → C (methane) + NC1CCC(=O)C(Cl)(C(=O)O)C1: ΔH 0.2 kJ/mol
  broken: H-C in NC1CCC(=O)C(C(=O)O)C1 361.8, C-Cl in CCl (chloromethane) 349.7
  formed: H-C in C (methane) 438.0, C-Cl in NC1CCC(=O)C(Cl)(C(=O)O)C1 273.3